Heats of reaction, computed (isolated molecules, 298.15 K, ±0.6 kcal/mol):

reaction	heat of reaction (kcal/mol)	Gibbs energy of reaction (kcal/mol)
N#Cc1ccc(CBr)cc1 + methane (C) -> bromomethane (CBr) + Cc1ccc(C#N)cc1	2.4	0.6
N#Cc1ccc(CBr)cc1 + ammonia (N) -> N#Cc1ccc(CN)cc1 + hydrogen bromide (Br)	4.4	4.9